Computed vibrations (isolated molecules, harmonic)

**C/C(C=O)=C\Cc1ccccc1, C11H12O**

Frequencies (harmonic, cm-1): 18, 28, 57, 90, 136, 199, 239, 269, 332, 352, 410, 439, 450, 531, 580, 628, 649, 710, 760, 810, 819, 858, 900, 929, 946, 988, 1006, 1009, 1019, 1025, 1050, 1070, 1098, 1104, 1172, 1184, 1200, 1225, 1267, 1315, 1337, 1364, 1390, 1415, 1440, 1481, 1484, 1488, 1498, 1533, 1634, 1653, 1704, 1745, 2927, 3048, 3051, 3101, 3113, 3129, 3148, 3169, 3171, 3187, 3197, 3208
Zero-point energy: 523.3 kJ/mol
Entropy at 298.15 K (vibrations below 60 cm^-1 counted as 60): 448.3 J/(mol K)
Rotational constants (GHz): 2.302, 0.410, 0.394

**N[C@H](CCO)C[C@H]1CO1, C6H13NO2**

Frequencies (harmonic, cm-1): 46, 61, 100, 139, 199, 263, 277, 317, 365, 406, 453, 490, 564, 694, 789, 836, 857, 883, 898, 928, 963, 984, 1044, 1050, 1099, 1104, 1127, 1165, 1169, 1179, 1192, 1230, 1262, 1291, 1304, 1326, 1362, 1394, 1398, 1428, 1457, 1469, 1477, 1486, 1520, 1535, 1651, 2985, 3019, 3021, 3050, 3072, 3083, 3088, 3112, 3126, 3207, 3483, 3579, 3680
Zero-point energy: 512.8 kJ/mol
Entropy at 298.15 K (vibrations below 60 cm^-1 counted as 60): 410.7 J/(mol K)
Rotational constants (GHz): 4.437, 0.691, 0.659

**CN(C)/C=C\c1cc(C(F)(F)F)cs1, C9H10F3NS**

Frequencies (harmonic, cm-1): 21, 37, 60, 76, 127, 142, 180, 201, 212, 247, 288, 301, 337, 370, 400, 418, 447, 532, 548, 588, 594, 664, 682, 726, 747, 782, 787, 874, 876, 896, 926, 944, 1059, 1078, 1090, 1126, 1138, 1174, 1176, 1192, 1215, 1241, 1277, 1298, 1369, 1442, 1446, 1448, 1480, 1498, 1505, 1509, 1511, 1528, 1599, 1678, 2975, 2990, 3093, 3094, 3132, 3142, 3166, 3187, 3226, 3262
Zero-point energy: 468.8 kJ/mol
Entropy at 298.15 K (vibrations below 60 cm^-1 counted as 60): 497.8 J/(mol K)
Rotational constants (GHz): 0.907, 0.364, 0.284